# Geometry (calculated, isolated molecules, Å, at the energy minimum)

## C[Si](C)(c1[nH]nnc1N(N)C=O)[C@@H](C#N)Cc1ccccc1, C14H18N6OSi

Rotational constants (GHz): 0.315, 0.300, 0.199

40
C[Si](C)(c1[nH]nnc1N(N)C=O)[C@@H](C#N)Cc1ccccc1
N 0.808 0.614 2.804
H 4.624 -0.144 0.635
C -1.037 -0.012 -3.352
N -3.134 -0.218 3.270
C -1.131 0.182 1.970
H -3.192 0.912 -0.964
H 3.399 0.313 -1.461
H 1.092 -1.617 -2.965
H -0.986 -1.220 -1.673
H 1.532 2.111 -1.200
H 0.330 3.321 -0.736
C 3.183 -1.566 1.351
H -3.297 0.759 3.483
C 3.691 -0.654 0.435
N -0.386 0.178 3.101
C 1.052 -0.748 -2.305
H -3.977 -1.463 1.399
H 3.709 -1.760 2.275
C 1.796 -1.044 -1.029
N 0.804 0.894 1.506
C 1.987 -2.223 1.077
H -2.675 2.483 -0.327
C -3.000 -1.081 1.084
N -2.453 -0.280 2.040
H -2.505 -0.569 3.984
H 1.673 1.155 1.066
C -2.465 1.715 -1.072
N -1.492 0.342 -4.358
Si -0.729 1.089 -0.892
C 2.997 -0.394 -0.746
H 0.364 -2.473 -0.297
C -0.389 0.644 0.896
O -2.476 -1.323 0.015
C 1.302 -1.966 -0.104
C -0.430 -0.374 -2.078
H 0.373 2.701 -2.386
C 0.496 2.426 -1.337
H 1.551 0.066 -2.832
H -2.594 2.154 -2.063
H 1.583 -2.929 1.788

## NCC(=O)OC(=O)Cc1ccncc1, C9H10N2O3

Rotational constants (GHz): 0.964, 0.629, 0.502

24
NCC(=O)OC(=O)Cc1ccncc1
H -0.533 0.086 -3.493
H -1.789 0.545 -0.882
C 1.660 -1.606 -0.486
C 1.852 -0.725 0.730
H 1.087 1.925 0.783
H 2.297 -1.363 1.490
C -0.540 0.537 -2.499
O 0.739 -1.152 -1.428
C -1.655 -0.336 2.102
C 0.762 0.156 -1.829
N -1.751 0.141 -1.809
H -1.786 -0.863 -1.701
H -2.463 -0.946 2.483
C -0.462 -0.925 1.705
H -0.338 -1.998 1.773
O 1.719 0.864 -1.685
H -1.100 2.809 1.547
H -0.519 1.616 -2.630
C -0.900 1.746 1.584
N -1.891 0.978 2.042
C 0.562 -0.118 1.214
H 2.566 0.054 0.469
O 2.153 -2.677 -0.641
C 0.331 1.252 1.161

## CC/C=N/CN(C)C, C6H14N2

Rotational constants (GHz): 3.786, 0.993, 0.947

22
CC/C=N/CN(C)C
H -0.126 3.206 1.392
H -1.258 -3.079 -0.559
C -1.208 -1.999 -0.433
C -0.115 2.128 1.578
N 0.129 0.596 -0.292
H -0.794 -1.786 0.562
H 1.524 2.206 2.974
N -0.418 -1.429 -1.508
C -0.452 0.012 -1.499
H 1.469 -1.740 -0.564
H 2.012 1.871 1.306
H 0.901 -3.033 -1.642
H -1.494 0.332 -1.629
H -1.576 1.723 -0.036
H -2.222 -1.602 -0.477
H 1.500 -1.517 -2.322
H -0.873 1.961 2.349
H 1.258 0.610 2.260
H 0.133 0.368 -2.348
C 1.252 1.679 2.061
C 0.937 -1.954 -1.499
C -0.577 1.445 0.328

## CC/C=N\CN(C)C, C6H14N2

Rotational constants (GHz): 4.552, 0.935, 0.874

22
CC/C=N\CN(C)C
C -0.864 -1.324 -0.529
H 2.338 2.528 -1.742
H -1.940 -1.088 2.017
H 1.613 -0.440 0.112
H -1.778 -2.792 2.448
H 2.691 0.807 -1.570
H -2.804 -2.315 1.097
H -0.609 -3.252 0.308
C 0.768 0.253 0.114
N -0.268 -0.236 -0.800
H -0.589 2.386 -0.907
H 0.247 -1.996 1.188
H 0.377 0.316 1.133
H -1.636 -1.640 -1.231
C 0.216 2.564 -0.183
C 1.895 1.551 -1.557
H 1.192 1.323 -2.367
C -1.871 -2.098 1.615
N 1.262 1.557 -0.249
C -0.680 -2.222 0.664
H -0.213 2.575 0.819
H 0.652 3.542 -0.379

## F[C@@H]1CN(F)CCO1, C4H7F2NO

Rotational constants (GHz): 2.836, 2.222, 1.739

15
F[C@@H]1CN(F)CCO1
H 0.166 -1.687 1.671
H -1.029 -0.594 -1.665
O 1.278 0.526 -0.606
C 0.063 1.084 -0.945
F -0.185 2.188 -0.150
H -2.044 0.633 -0.895
H 2.256 -0.514 0.819
F -1.439 0.183 1.435
H 1.059 0.632 1.450
H 0.164 1.444 -1.967
C -1.096 0.106 -0.831
H 0.450 -1.961 -0.055
C 1.259 -0.108 0.676
N -1.121 -0.726 0.367
C 0.219 -1.206 0.697